Calculated geometry (isolated molecules, Å, at the energy minimum):

15
C5H5F3OS
H -2.645 -0.570 1.702
S -0.759 -0.882 -2.064
C 1.616 1.198 -0.300
C -2.246 -0.354 0.717
C -0.807 -0.767 0.670
H 1.970 -0.589 -1.367
O -0.212 -1.234 1.616
F 2.894 1.475 -0.039
C -0.047 -0.614 -0.637
F 0.882 1.674 0.716
C 1.413 -0.288 -0.485
H -2.316 0.714 0.509
H 1.803 -0.781 0.404
F 1.269 1.887 -1.390
H -2.814 -0.870 -0.053
SMILES: CC(=O)C(=S)CC(F)(F)F

16
C7H7ClS
C 1.172 -1.251 -0.494
Cl 3.349 -2.613 0.364
C -1.045 2.871 -0.485
S 0.116 1.729 -1.016
C -0.463 0.532 0.083
H -2.643 2.920 0.962
H -2.025 0.430 1.564
C -1.849 2.361 0.493
C -1.516 1.020 0.817
H -1.072 3.853 -0.923
C 0.116 -0.793 0.189
H 1.778 -3.153 -1.279
H 1.698 -0.612 -1.195
H -0.376 -1.450 0.900
H 1.071 -3.212 0.349
C 1.689 -2.631 -0.330
SMILES: ClC/C=C/c1cccs1

34
C13H13N7S
N -0.851 -3.444 -3.923
H -2.538 5.690 0.498
C 0.417 -0.387 1.688
H 1.372 -0.740 2.075
C 0.306 -2.069 -0.090
H -0.634 -0.517 -2.256
H -0.348 -5.309 -3.213
C 0.393 1.126 1.801
H -0.384 -0.820 2.300
H -0.382 -0.168 -0.191
N -2.022 3.678 0.804
H -1.278 -1.479 -4.416
H 2.015 3.406 2.286
C 1.644 3.147 1.293
N 0.797 -4.402 0.360
H -1.687 1.304 1.629
C -0.848 3.009 1.020
C 0.293 3.757 1.054
C 0.735 -3.100 0.730
C -0.918 -2.117 -3.621
H 2.380 3.503 0.574
C -0.411 -4.251 -2.989
N -0.843 1.619 1.167
H 1.057 -2.919 1.745
S -0.121 5.404 0.798
N 0.282 -0.755 0.294
C -0.093 -2.451 -1.397
C -0.011 -3.819 -1.697
C -1.773 4.950 0.675
H 0.422 1.407 2.860
N 0.430 -4.774 -0.830
H 1.591 1.412 0.206
N 1.568 1.691 1.180
C -0.561 -1.584 -2.411
SMILES: c1cc2c(NC[C@H]3NCc4scnc4N3)cnnc2cn1

31
C8H11N9O3
N 1.073 1.389 3.375
H -1.327 -3.009 2.644
C 0.541 -0.336 2.248
C 1.910 0.271 0.162
N -1.697 0.918 0.753
H -0.737 -2.605 -2.179
C 1.398 1.299 -0.834
N 1.343 0.436 1.499
N 0.364 0.242 3.418
H -0.556 -0.863 -0.838
H 2.988 0.373 0.269
H -0.016 -2.449 -3.801
H -0.238 1.786 -2.099
O -2.107 2.987 1.094
O -0.050 -2.038 0.696
C -0.727 -2.024 -3.099
N -1.247 2.963 0.045
C -1.005 1.703 -0.150
N -0.467 -0.169 -1.567
H -1.715 -2.066 -3.555
N -2.356 1.689 1.496
C -0.088 1.176 -1.210
C -0.121 -1.602 1.837
H -0.855 -1.721 3.729
H 1.966 1.159 -1.754
C -0.374 -0.579 -2.865
N -0.784 -2.188 2.841
H 1.679 -0.742 -0.153
H 1.599 2.306 -0.468
N 1.665 1.515 2.231
O -0.059 0.180 -3.765
SMILES: CC(=O)N[C@H](CCn1nnnc1C(N)=O)c1nnon1

22
C8H10O3S
C 0.101 2.344 1.602
H 1.220 -1.422 -1.983
H 2.526 -1.814 0.564
C 0.418 -1.063 -1.355
C 1.607 -1.578 1.095
H 0.761 2.756 2.343
H 0.755 0.958 -2.081
H 1.530 -2.178 1.999
C 0.109 0.423 -1.397
C -1.504 1.631 0.235
H -1.750 -0.749 -1.464
H -1.953 2.869 2.065
H -2.460 1.430 -0.215
C -1.240 2.378 1.427
S 0.234 -2.045 0.091
O -0.968 -1.648 0.764
C -0.838 -0.560 -2.010
H -0.899 -0.628 -3.084
C -0.304 1.196 -0.219
H 1.537 -0.519 1.322
O 0.420 -3.410 -0.306
O 0.697 1.628 0.607
SMILES: CS(=O)(=O)[C@H]1C[C@H]1c1ccco1

30
C13H13NO2S
H -1.058 -1.879 3.557
O -2.543 1.003 0.033
H 2.941 0.440 1.824
H 1.585 1.750 0.391
H -1.274 -0.269 1.690
H -0.146 1.818 0.639
C 1.360 -1.146 -2.485
H 0.027 -1.485 -4.147
C 0.821 0.182 1.626
C 0.509 0.397 -0.840
N -0.792 -0.163 -2.806
H 1.162 -2.343 4.549
C -0.618 0.486 -1.658
C 0.190 -0.968 -3.212
O -1.535 2.897 -1.201
H 2.405 -0.588 -0.694
H -3.999 1.950 -2.163
H 3.163 -1.175 3.678
C 2.066 -0.079 2.195
C -0.180 -1.380 3.174
H -3.465 0.277 -2.519
H 2.130 -1.811 -2.848
C 1.512 -0.459 -1.292
C 1.068 -1.639 3.734
C 2.192 -0.986 3.243
C 0.684 1.138 0.466
H -2.747 1.653 -3.410
S -1.987 1.536 -1.181
C -3.168 1.318 -2.469
C -0.304 -0.477 2.125
SMILES: CS(=O)(=O)c1ncccc1Cc1ccccc1